**Isomers of C20H24N2O2, computed (gas phase, 298.15 K, ±0.3 kcal/mol)**

| isomer | ΔH relative to the lowest isomer listed (kcal/mol) |
| --- | --- |
| CC(C)(C)[C@H]1Cc2ccccc2[C@H](C(=O)Oc2ccncc2)CN1 | 0.7 |
| CC(C)(C)[C@H]1Cc2ccccc2[C@@H](C(=O)Oc2ccncc2)CN1 | 0.0 |